**Calculated torsional profiles (gas phase, the rest relaxed at each angle, atoms numbered as in the SMILES, hydrogens last, ±0.1 kcal/mol)**

**CCN=O**

C1-C2-N3-O4 angle (degrees): relative energy (kcal/mol)
0: 0.0
30: 1.0
60: 1.5
90: 0.7
120: 0.4
150: 0.8
180: 1.4
210: 0.8
240: 0.4
270: 0.7
300: 1.5
330: 1.0

**FC(F)C1C=COC=C1**

F1-C2-C4-C5 angle (degrees): relative energy (kcal/mol)
0: 4.7
30: 2.3
60: 0.0
90: 2.2
120: 4.7
150: 2.9
180: 1.3
210: 2.9
240: 4.7
270: 2.2
300: 0.0
330: 2.3